A distorted molecule: calculated positions (Å) and forces (eV/Å, ±0.009); atoms in the order of the SMILES, hydrogens last

C[S@@](=O)COC(=O)OCCC(=O)O

Energy above the relaxed shape: 1.981 eV

23
positions, forces
C 1.064 2.518 1.156 0.021 -0.447 0.261
S 1.875 1.734 -0.233 0.016 -4.221 0.738
O 1.793 -0.176 0.114 0.343 5.382 -1.381
C 0.560 2.047 -1.462 -0.207 -0.762 -0.064
O -0.626 1.433 -1.029 0.129 0.467 -0.024
C -0.724 0.120 -1.364 -0.020 -0.547 -0.063
O -0.136 -0.407 -2.265 -0.069 0.201 0.029
O -1.591 -0.431 -0.532 0.077 0.197 -0.089
C -1.590 -1.875 -0.547 0.027 -0.135 0.047
C -0.375 -2.380 0.208 -0.036 -0.088 -0.019
C -0.443 -1.920 1.655 0.317 0.378 0.178
O -1.221 -2.401 2.436 -0.187 -0.151 0.036
O 0.386 -0.937 2.018 -0.903 -0.619 0.797
H 0.076 2.083 1.281 0.021 0.017 0.010
H 1.013 3.591 0.978 0.052 -0.020 -0.131
H 1.683 2.311 2.024 -0.034 0.006 0.029
H 0.393 3.119 -1.528 0.076 0.024 0.132
H 0.906 1.633 -2.407 0.002 0.003 0.036
H -1.594 -2.226 -1.575 -0.010 0.021 -0.007
H -2.508 -2.155 -0.040 0.007 0.018 -0.009
H 0.535 -2.050 -0.289 -0.014 -0.004 0.001
H -0.401 -3.470 0.213 -0.032 0.015 -0.001
H 0.907 -0.601 1.263 0.424 0.262 -0.507